**Vibrations (computed, isolated molecules, harmonic)**

O=C(/C=C/[C@@H](O)OC(F)(F)F)[C@H]1CO1, C7H7F3O4

Vibrational wavenumbers, cm⁻¹: 17, 21, 60, 76, 94, 115, 138, 182, 226, 268, 283, 333, 360, 390, 456, 489, 533, 581, 605, 635, 663, 695, 742, 843, 874, 885, 903, 929, 975, 990, 1024, 1052, 1096, 1157, 1159, 1168, 1202, 1209, 1259, 1276, 1296, 1303, 1320, 1342, 1393, 1403, 1447, 1527, 1697, 1757, 3094, 3114, 3177, 3188, 3203, 3215, 3806
Zero-point energy: 3.921 eV
Entropy at 298.15 K (vibrations below 60 cm^-1 counted as 60): 493.5 J/(mol K)
Rotational constants (GHz): 1.741, 0.252, 0.236

O=C(/C=C/[C@@H](O)OC(F)(F)F)CF, C6H6F4O3

Vibrational wavenumbers, cm⁻¹: 19, 40, 55, 65, 94, 120, 134, 188, 234, 277, 352, 361, 397, 452, 508, 531, 548, 590, 624, 637, 674, 714, 829, 904, 912, 994, 1018, 1025, 1034, 1097, 1163, 1173, 1200, 1249, 1268, 1274, 1312, 1324, 1351, 1391, 1409, 1476, 1483, 1699, 1759, 3043, 3072, 3132, 3193, 3236, 3843
Zero-point energy: 3.439 eV
Entropy at 298.15 K (vibrations below 60 cm^-1 counted as 60): 484.1 J/(mol K)
Rotational constants (GHz): 1.933, 0.288, 0.266

O=C(/C=C/[C@@H](O)OC(F)(F)F)CO, C6H7F3O4

Vibrational wavenumbers, cm⁻¹: 27, 40, 60, 88, 98, 130, 173, 186, 258, 273, 341, 361, 398, 416, 438, 462, 532, 540, 615, 625, 670, 698, 757, 828, 902, 934, 986, 1010, 1020, 1035, 1094, 1159, 1169, 1195, 1240, 1256, 1272, 1304, 1314, 1326, 1355, 1410, 1460, 1479, 1491, 1710, 1759, 3002, 3032, 3046, 3195, 3200, 3721, 3839
Zero-point energy: 3.777 eV
Entropy at 298.15 K (vibrations below 60 cm^-1 counted as 60): 482.1 J/(mol K)
Rotational constants (GHz): 2.289, 0.265, 0.252

O=C(/C=C\[C@@H](O)OC(F)(F)F)CO, C6H7F3O4

Vibrational wavenumbers, cm⁻¹: 16, 22, 66, 95, 112, 166, 176, 222, 241, 337, 360, 370, 402, 438, 447, 520, 570, 603, 630, 658, 694, 730, 761, 791, 886, 931, 952, 1005, 1020, 1029, 1097, 1166, 1174, 1201, 1253, 1265, 1276, 1305, 1318, 1372, 1416, 1442, 1461, 1489, 1514, 1684, 1741, 3003, 3034, 3117, 3166, 3187, 3598, 3739
Zero-point energy: 3.798 eV
Entropy at 298.15 K (vibrations below 60 cm^-1 counted as 60): 470.8 J/(mol K)
Rotational constants (GHz): 1.447, 0.403, 0.377